Computed geometry (gas phase, Å, at the energy minimum)

C=Cc1ccnc2c(S)c(OC(=O)Oc3ncnnc3Br)ncc12, C14H8BrN5O3S

Rotational constants (GHz): 0.456, 0.091, 0.080

32
C14H8BrN5O3S
C 2.49 5.31 0.09
C 2.11 4.06 0.36
C 1.97 3.01 -0.65
C 2.83 2.94 -1.73
C 2.67 1.92 -2.68
N 1.76 0.97 -2.62
C 0.91 1.01 -1.56
C -0.09 0.00 -1.46
S -0.26 -1.28 -2.62
C -0.93 0.09 -0.37
O -1.95 -0.86 -0.27
C -1.74 -1.79 0.66
O -0.77 -1.95 1.34
O -2.86 -2.55 0.70
C -2.76 -3.68 1.46
N -3.44 -3.73 2.56
C -3.35 -4.90 3.23
N -2.65 -5.96 2.87
N -1.96 -5.90 1.72
C -2.01 -4.79 1.02
Br -1.07 -4.75 -0.59
N -0.91 1.02 0.57
C 0.01 1.96 0.49
C 0.97 2.00 -0.56
H 2.59 6.05 0.87
H 2.70 5.63 -0.92
H 1.87 3.80 1.39
H 3.64 3.65 -1.84
H 3.35 1.87 -3.53
H 0.79 -0.85 -3.34
H -3.89 -4.98 4.16
H -0.00 2.71 1.26

C=CCC/C(=N\CCC#N)OC, C9H14N2O

Rotational constants (GHz): 0.998, 0.674, 0.522

26
C9H14N2O
C 0.44 -3.19 -1.41
C 0.73 -2.25 -0.51
C 1.76 -1.17 -0.71
C 1.14 0.23 -0.73
C 0.49 0.57 0.58
N -0.74 0.58 0.92
C -1.76 0.26 -0.05
C -2.49 1.54 -0.47
C -1.60 2.44 -1.19
N -0.85 3.11 -1.77
O 1.44 0.87 1.49
C 0.97 1.18 2.80
H -0.31 -3.94 -1.21
H 0.96 -3.24 -2.36
H 0.19 -2.23 0.43
H 2.28 -1.34 -1.65
H 2.50 -1.21 0.09
H 1.92 0.97 -0.90
H 0.43 0.32 -1.55
H -2.49 -0.39 0.43
H -1.40 -0.26 -0.94
H -2.85 2.06 0.42
H -3.34 1.30 -1.10
H 1.86 1.40 3.38
H 0.43 0.34 3.23
H 0.30 2.04 2.78

CSc1ccc2cccc(CN)c2c1, C12H13NS

Rotational constants (GHz): 0.960, 0.467, 0.322

27
C12H13NS
C -3.02 2.20 -0.97
S -3.57 0.50 -0.83
C -2.08 -0.35 -0.44
C -2.21 -1.75 -0.22
C -1.12 -2.50 0.12
C 0.16 -1.90 0.25
C 1.30 -2.68 0.60
C 2.53 -2.09 0.70
C 2.67 -0.70 0.46
C 1.59 0.08 0.11
C 1.81 1.54 -0.17
N 1.13 2.39 0.82
C 0.30 -0.51 0.01
C -0.85 0.25 -0.33
H -2.31 2.32 -1.79
H -2.57 2.54 -0.04
H -3.91 2.78 -1.17
H -3.19 -2.21 -0.31
H -1.22 -3.56 0.29
H 1.17 -3.74 0.77
H 3.39 -2.67 0.97
H 3.65 -0.25 0.53
H 1.40 1.79 -1.15
H 2.88 1.72 -0.22
H 1.38 3.36 0.68
H 1.43 2.13 1.75
H -0.74 1.31 -0.45

[SiH3][C@@H]1C[N@]1C1CCC1, C6H13NSi

Rotational constants (GHz): 3.061, 1.103, 0.904

21
C6H13NSi
Si -0.75 2.48 -0.55
C -0.08 1.69 1.00
C 1.35 1.28 1.13
N 0.30 0.27 1.15
C 0.22 -0.54 -0.04
C 0.89 -1.93 0.03
C -0.32 -2.49 -0.77
C -1.12 -1.25 -0.31
H -0.78 3.93 -0.33
H -2.13 2.01 -0.82
H 0.09 2.19 -1.73
H -0.53 2.07 1.91
H 1.87 1.44 2.06
H 1.97 1.33 0.24
H 0.56 -0.01 -0.94
H 0.87 -2.28 1.06
H 1.88 -2.04 -0.39
H -0.13 -2.46 -1.84
H -0.69 -3.47 -0.49
H -1.63 -1.44 0.63
H -1.82 -0.79 -1.01